Geometry and vibrations (computed, gas phase, Å, at the energy minimum)

**C#CC/C=C\C=C/c1ccccc1, C13H12**

25
C#CC/C=C\C=C/c1ccccc1 C13H12
H -0.3252 4.2493 2.8242
H -0.5074 3.5856 0.4567
H -0.4948 -2.0505 -2.8157
C -0.8006 0.5347 1.8901
C 0.5002 -0.9734 -0.5613
H -0.5537 -0.0510 -2.2230
H -0.2135 -3.6660 -2.2107
C -0.4548 3.2077 2.5665
C -0.7127 1.4906 0.8725
C -0.3444 0.0444 -1.1651
C 0.8092 -2.1596 -1.1071
C -0.7048 0.9092 3.2251
H 0.9499 -0.7288 0.3927
H -0.4512 2.5338 4.6067
C -0.5571 2.8337 1.2336
H 2.9943 -3.1980 -4.9005
C -0.5240 2.2445 3.5681
H -1.3450 1.8686 -1.1642
C 2.2160 -3.0615 -4.1920
C 0.2695 -2.7048 -2.4005
H -0.7840 0.1581 3.9983
C -0.8256 1.1420 -0.5498
H 1.5075 -2.8031 -0.5869
C 1.3288 -2.9052 -3.3916
H -0.9767 -0.5003 1.6339

Frequencies (harmonic, cm-1): 20, 29, 52, 81, 159, 178, 226, 250, 321, 349, 409, 423, 466, 502, 560, 589, 626, 645, 653, 687, 712, 750, 778, 795, 832, 862, 930, 938, 955, 984, 992, 997, 1004, 1014, 1019, 1050, 1099, 1110, 1173, 1200, 1210, 1226, 1257, 1286, 1320, 1330, 1358, 1395, 1465, 1481, 1486, 1531, 1619, 1641, 1654, 1697, 2176, 3043, 3104, 3151, 3162, 3174, 3176, 3182, 3184, 3193, 3200, 3209, 3465
Zero-point energy: 537.1 kJ/mol
Entropy at 298.15 K (vibrations below 60 cm^-1 counted as 60): 459.3 J/(mol K)
Rotational constants (GHz): 2.694, 0.287, 0.272

**CO[C@@H]1CCC[C@H]1OC, C7H14O2**

23
CO[C@@H]1CCC[C@H]1OC C7H14O2
H 1.5480 1.8078 -0.7941
C -1.7191 0.3470 1.8035
H -0.7238 -1.2259 -0.2130
H 1.4088 -0.4568 -2.1284
C 0.4583 1.7477 -0.7638
H -1.1079 0.6476 2.6608
C 1.1041 -2.0105 1.2735
H -2.7522 0.6304 1.9839
O -1.3038 1.0102 0.6333
H 0.9058 -1.2905 2.0728
C 0.0476 0.7361 0.2948
H 0.0590 2.7349 -0.5422
H -1.1429 1.2223 -2.1044
O 1.3142 -1.3774 0.0329
H -1.6634 -0.7410 1.7036
C 0.1843 -0.6426 -0.4026
H 0.3606 1.5816 -2.9547
C 0.3496 -0.3377 -1.8956
H 0.6707 0.7842 1.1941
H 0.2623 -2.7082 1.2179
H -0.2119 -1.0244 -2.5253
H 2.0096 -2.5611 1.5121
C -0.0578 1.1263 -2.0592

Frequencies (harmonic, cm-1): 53, 127, 140, 183, 207, 215, 258, 310, 330, 430, 457, 504, 570, 690, 851, 872, 909, 936, 952, 970, 1000, 1048, 1098, 1118, 1144, 1160, 1171, 1186, 1187, 1212, 1234, 1241, 1259, 1302, 1319, 1326, 1343, 1354, 1390, 1398, 1477, 1480, 1482, 1494, 1500, 1502, 1511, 1513, 1520, 2992, 2994, 3007, 3017, 3049, 3051, 3053, 3058, 3061, 3111, 3120, 3126, 3136, 3138
Zero-point energy: 543.4 kJ/mol
Entropy at 298.15 K (vibrations below 60 cm^-1 counted as 60): 399.0 J/(mol K)
Rotational constants (GHz): 1.818, 1.622, 1.005

**CO[C@H]1CCC[C@H]1OC, C7H14O2**

23
CO[C@H]1CCC[C@H]1OC C7H14O2
O -1.1625 1.0464 -0.3943
H 3.2433 0.9712 -0.9607
C 0.6252 -0.4585 0.3567
H 1.8371 0.3930 -1.8745
H -1.1737 2.9003 -1.1852
H 1.0064 -1.4683 0.1427
H -1.3869 -2.2269 -0.1589
C -1.3279 -1.0415 1.6739
H -0.4603 -0.4930 -1.5721
C -1.6016 -1.2069 0.1613
H -0.5422 1.6513 -2.2747
C 2.4301 0.2507 -0.9665
H -0.0008 0.6504 2.0546
H 0.4552 2.2432 -0.9217
H 0.7271 -0.8962 2.4825
O 1.6701 0.4719 0.1997
C -0.5595 2.0054 -1.2385
H -1.3680 -2.0022 2.1839
H -2.0771 -0.4003 2.1316
C -0.6257 -0.2568 -0.5149
C 0.0704 -0.3985 1.7726
H -2.6254 -0.9733 -0.1202
H 2.8467 -0.7611 -0.9772

Frequencies (harmonic, cm-1): 68, 98, 117, 147, 176, 214, 255, 264, 326, 395, 443, 559, 651, 692, 776, 857, 883, 907, 978, 991, 1021, 1035, 1070, 1137, 1158, 1171, 1180, 1185, 1189, 1226, 1232, 1249, 1263, 1301, 1307, 1327, 1340, 1359, 1390, 1411, 1477, 1482, 1485, 1493, 1496, 1502, 1515, 1519, 1531, 2957, 2997, 3000, 3012, 3055, 3060, 3071, 3080, 3091, 3110, 3125, 3135, 3135, 3136
Zero-point energy: 543.2 kJ/mol
Entropy at 298.15 K (vibrations below 60 cm^-1 counted as 60): 405.2 J/(mol K)
Rotational constants (GHz): 2.128, 1.488, 1.076

**F[C@@H]1CC[C@H]1c1ccco1, C8H9FO**

19
F[C@@H]1CC[C@H]1c1ccco1 C8H9FO
F -0.2732 2.8151 0.1997
H -1.4735 1.3405 -0.4336
C -0.8054 1.5608 0.3985
O -0.3292 -0.9924 -1.2491
H 2.8146 -0.3785 -0.6156
H -1.5126 -0.8397 1.1689
H -0.3476 -2.2071 -2.9249
H -0.9347 1.8608 2.5264
C -0.8329 -0.1432 1.6546
H -2.5143 1.3832 1.8538
C 0.1966 0.4211 0.6367
C -1.4380 1.2764 1.7582
H 2.3707 -1.9859 -2.7998
C 0.2949 -1.6817 -2.2434
C 0.6483 -0.4019 -0.4998
C 1.8692 -0.7112 -1.0061
C 1.6381 -1.5480 -2.1459
H 1.0618 0.8233 1.1627
H -0.4329 -0.5917 2.5586

Frequencies (harmonic, cm-1): 49, 94, 120, 199, 272, 382, 412, 456, 582, 609, 683, 734, 747, 803, 822, 878, 892, 901, 938, 940, 969, 1019, 1030, 1091, 1102, 1126, 1137, 1184, 1215, 1230, 1245, 1254, 1264, 1279, 1292, 1362, 1406, 1423, 1490, 1510, 1554, 1649, 3081, 3086, 3087, 3099, 3144, 3156, 3258, 3268, 3292
Zero-point energy: 405.6 kJ/mol
Entropy at 298.15 K (vibrations below 60 cm^-1 counted as 60): 383.2 J/(mol K)
Rotational constants (GHz): 2.917, 0.837, 0.770

**O=C[C@@H](/C=C/c1ccc(F)cc1)C(F)F, C11H9F3O**

24
O=C[C@@H](/C=C/c1ccc(F)cc1)C(F)F C11H9F3O
C 1.1826 2.7684 2.6541
C -0.8052 -1.7065 -1.7915
H -0.4568 -1.1667 -2.6780
H -0.6534 -1.3979 0.3818
C 0.9062 1.4338 2.9012
C 0.4737 1.1275 0.5354
H 0.2856 0.7448 -1.5885
H -0.5530 -3.7159 -2.6129
H 0.9794 1.0503 3.9077
C 1.1247 3.3092 1.3845
O -2.8966 -2.8437 -2.1856
C -0.1678 -3.0810 -1.8195
C 0.1001 0.2993 -0.6160
C 0.5539 0.6191 1.8368
F 1.1753 -2.9556 -1.9754
C 0.7723 2.4762 0.3296
C -0.4386 -0.9235 -0.5674
H -2.8587 -0.8699 -1.7933
H 0.7257 2.8817 -0.6724
F -0.3760 -3.7132 -0.6365
H 1.3551 4.3529 1.2334
C -2.3151 -1.8197 -1.9321
H 0.3574 -0.4271 2.0225
F 1.5291 3.5576 3.6821

Frequencies (harmonic, cm-1): 16, 36, 48, 64, 80, 110, 157, 190, 210, 276, 299, 360, 380, 420, 432, 456, 510, 528, 553, 644, 670, 716, 723, 796, 826, 832, 853, 869, 882, 958, 974, 977, 996, 1033, 1056, 1112, 1119, 1152, 1178, 1180, 1234, 1238, 1273, 1296, 1316, 1325, 1339, 1370, 1394, 1416, 1430, 1449, 1553, 1637, 1658, 1705, 1779, 2951, 3039, 3132, 3140, 3178, 3182, 3198, 3219, 3219
Zero-point energy: 462.6 kJ/mol
Entropy at 298.15 K (vibrations below 60 cm^-1 counted as 60): 500.2 J/(mol K)
Rotational constants (GHz): 1.444, 0.215, 0.208

**Nc1cc2ccc(/C=N/O)nc2nn1, C8H7N5O**

21
Nc1cc2ccc(/C=N/O)nc2nn1 C8H7N5O
C -2.0074 -1.8989 -1.4816
C 1.4545 2.6962 0.9395
N -1.7174 0.3986 -1.5366
N -0.1260 1.4573 -0.2748
H -3.3171 -2.6566 -2.7916
N -2.3397 -0.6653 -1.9499
H -2.3810 -3.8278 -2.0104
H 1.0793 -1.9263 1.2507
H 1.0590 3.5843 0.4576
H -0.7543 -3.0847 -0.1893
N -2.7977 -2.9150 -1.9690
C 0.7491 -0.9848 0.8321
C -0.9996 -2.0973 -0.5581
H 2.1437 0.2408 1.8927
C -0.7142 0.2831 -0.6310
C -0.3163 -0.9682 -0.1107
C 0.8537 1.4045 0.5959
H 3.5464 3.9651 2.6063
C 1.3309 0.1916 1.1845
N 2.4136 2.7457 1.7813
O 2.8405 4.0575 1.9625

Frequencies (harmonic, cm-1): 50, 113, 118, 156, 184, 267, 290, 314, 356, 383, 409, 433, 455, 484, 490, 533, 548, 574, 626, 633, 730, 774, 797, 822, 835, 879, 888, 940, 968, 995, 1004, 1021, 1080, 1140, 1165, 1218, 1250, 1271, 1314, 1344, 1416, 1424, 1434, 1477, 1536, 1565, 1632, 1656, 1662, 1674, 3159, 3180, 3184, 3222, 3578, 3696, 3838
Zero-point energy: 401.8 kJ/mol
Entropy at 298.15 K (vibrations below 60 cm^-1 counted as 60): 435.7 J/(mol K)
Rotational constants (GHz): 2.741, 0.322, 0.288